Computed reaction enthalpies from bond strengths (isolated molecules, 298.15 K, bond dissociation enthalpies in kcal/mol, machine-learned potential, ±0.5 kcal/mol)

OB(O)C1CCC1 (dihydroxyborylcyclobutane) + BrBr (bromine) -> OB(O)C1(Br)CCC1 + Br (hydrogen bromide): ΔH -17.1 kcal/mol
  broken: C-H in OB(O)C1CCC1 (dihydroxyborylcyclobutane) 91.3, Br-Br in BrBr (bromine) 46.0
  formed: C-Br in OB(O)C1(Br)CCC1 67.2, H-Br in Br (hydrogen bromide) 87.2

CC(=O)CCSC(C)=O + S (hydrogen sulfide) -> CS (methanethiol) + CC(=O)CCSC=O: ΔH 12.3 kcal/mol
  broken: C-C in CC(=O)CCSC(C)=O 84.5, S-H in S (hydrogen sulfide) 90.9
  formed: C-S in CS (methanethiol) 74.4, C-H in CC(=O)CCSC=O 88.7

CSCSCO + F (hydrogen fluoride) -> CSCSCF + O (water): ΔH 1.6 kcal/mol
  broken: C-O in CSCSCO 89.4, F-H in F (hydrogen fluoride) 136.3
  formed: C-F in CSCSCF 105.5, O-H in O (water) 118.6